Computed conformers (gas phase, atoms numbered as in the SMILES, hydrogens last, ±0.4 kJ/mol)

**CC(=O)CC(=O)CS**

conformer	shape	relative energy (kJ/mol)
1	C1-C2-C4-C5 -96°; C2-C4-C5-O6 95°; C4-C5-C7-S8 -79°; C5-C7-S8-H16 -62°	0.00
2	C1-C2-C4-C5 -104°; C2-C4-C5-O6 116°; C4-C5-C7-S8 -50°; C5-C7-S8-H16 80°	3.52
3	C1-C2-C4-C5 158°; C2-C4-C5-O6 -122°; C4-C5-C7-S8 39°; C5-C7-S8-H16 -85°	4.09
4	C1-C2-C4-C5 171°; C2-C4-C5-O6 -85°; C4-C5-C7-S8 -39°; C5-C7-S8-H16 -56°	5.20

16
CC(=O)CC(=O)CS conformer 1, 0.00 kJ/mol
C -1.24 -2.20 -0.02
C -0.02 -1.39 -0.33
O 0.60 -1.50 -1.37
C 0.39 -0.36 0.71
C -0.19 0.97 0.26
O -1.25 1.37 0.67
C 0.61 1.74 -0.76
S 1.98 2.59 0.07
H -1.51 -2.82 -0.86
H -1.05 -2.83 0.86
H -2.06 -1.53 0.24
H -0.01 -0.60 1.69
H 1.48 -0.30 0.73
H 1.08 1.06 -1.47
H -0.03 2.45 -1.28
H 1.20 3.36 0.85

16
CC(=O)CC(=O)CS conformer 2, 3.52 kJ/mol
C 0.88 1.72 1.41
C 0.00 1.09 0.36
O -0.17 1.59 -0.73
C -0.64 -0.24 0.72
C 0.08 -1.38 0.01
O 0.67 -2.23 0.65
C 0.09 -1.40 -1.50
S -1.54 -1.20 -2.27
H 1.63 1.00 1.73
H 1.35 2.61 1.02
H 0.28 1.96 2.28
H -1.67 -0.22 0.38
H -0.59 -0.44 1.79
H 0.74 -0.61 -1.87
H 0.48 -2.36 -1.82
H -1.58 0.13 -2.14

16
CC(=O)CC(=O)CS conformer 3, 4.09 kJ/mol
C -0.22 2.45 -0.40
C 0.07 1.07 0.12
O 0.43 0.88 1.26
C -0.13 -0.05 -0.88
C 0.64 -1.32 -0.57
O 1.42 -1.77 -1.38
C 0.43 -2.04 0.75
S -1.28 -2.08 1.36
H 0.53 2.73 -1.14
H -0.21 3.17 0.42
H -1.19 2.47 -0.90
H 0.14 0.28 -1.88
H -1.20 -0.28 -0.87
H 1.05 -1.55 1.50
H 0.75 -3.06 0.62
H -1.24 -0.88 1.97

16
CC(=O)CC(=O)CS conformer 4, 5.20 kJ/mol
C 1.01 -1.68 -1.61
C 0.35 -0.46 -1.05
O -0.43 0.21 -1.68
C 0.73 -0.10 0.39
C 0.18 1.25 0.78
O 0.79 2.26 0.52
C -1.13 1.33 1.54
S -2.41 0.16 1.02
H 0.88 -2.53 -0.94
H 0.60 -1.91 -2.59
H 2.09 -1.50 -1.70
H 1.81 -0.07 0.46
H 0.35 -0.90 1.03
H -0.92 1.07 2.58
H -1.48 2.35 1.51
H -2.42 0.53 -0.26

**O/N=C(/Cc1ccncc1)C(F)F**

conformer	shape	relative energy (kJ/mol)
1	H14-O1-N2-C3 -179°; N2-C3-C4-C5 112°; C3-C4-C5-C6 107°; N2-C3-C11-F12 -92°	0.00
2	H14-O1-N2-C3 -179°; N2-C3-C4-C5 -99°; C3-C4-C5-C6 -121°; N2-C3-C11-F12 -89°	0.38
3	H14-O1-N2-C3 179°; N2-C3-C4-C5 -5°; C3-C4-C5-C6 -89°; N2-C3-C11-F12 -133°	2.63

**CP(C)CC(=O)CCl**

conformer	shape	relative energy (kJ/mol)
1	C1-P2-C4-C5 77°; P2-C4-C5-O6 -93°; C4-C5-C7-Cl8 62°	0.00
2	C1-P2-C4-C5 -41°; P2-C4-C5-O6 -78°; C4-C5-C7-Cl8 -166°	3.42
3	C1-P2-C4-C5 -175°; P2-C4-C5-O6 92°; C4-C5-C7-Cl8 172°	3.68
4	C1-P2-C4-C5 -163°; P2-C4-C5-O6 106°; C4-C5-C7-Cl8 -50°	7.24
5	C1-P2-C4-C5 -177°; P2-C4-C5-O6 18°; C4-C5-C7-Cl8 58°	8.99

18
CP(C)CC(=O)CCl conformer 1, 0.00 kJ/mol
C -2.04 -0.50 -0.05
P -0.64 0.43 -0.77
C -1.14 2.14 -0.35
C 0.61 0.19 0.59
C 1.16 -1.20 0.50
O 0.69 -2.13 1.12
C 2.29 -1.44 -0.48
Cl 3.72 -0.47 -0.06
H -2.30 -0.13 0.95
H -2.91 -0.40 -0.70
H -1.78 -1.56 0.03
H -2.00 2.42 -0.97
H -1.42 2.23 0.70
H -0.33 2.83 -0.58
H 0.14 0.33 1.56
H 1.39 0.92 0.44
H 1.98 -1.15 -1.48
H 2.57 -2.49 -0.46

18
CP(C)CC(=O)CCl conformer 2, 3.42 kJ/mol
C 1.40 -0.38 1.07
P -0.27 0.18 1.60
C -0.12 1.96 1.20
C -1.33 -0.39 0.17
C -0.70 -0.15 -1.17
O -0.67 0.93 -1.71
C -0.07 -1.40 -1.79
Cl 0.98 -1.04 -3.16
H 1.69 -0.01 0.09
H 2.11 -0.01 1.80
H 1.46 -1.47 1.09
H 0.20 2.14 0.18
H -1.08 2.45 1.37
H 0.60 2.40 1.90
H -2.26 0.19 0.23
H -1.56 -1.44 0.32
H -0.88 -2.05 -2.14
H 0.50 -1.94 -1.05

18
CP(C)CC(=O)CCl conformer 3, 3.68 kJ/mol
C -2.16 -1.16 -0.41
P -0.52 -0.48 -0.85
C -1.00 1.22 -1.34
C 0.09 -0.14 0.87
C 1.42 0.56 0.81
O 1.52 1.77 0.81
C 2.61 -0.37 0.71
Cl 4.13 0.47 0.42
H -2.71 -0.50 0.26
H -2.75 -1.29 -1.33
H -2.05 -2.14 0.05
H -1.50 1.18 -2.30
H -1.66 1.67 -0.60
H -0.11 1.83 -1.44
H 0.18 -1.10 1.38
H -0.62 0.49 1.40
H 2.44 -1.08 -0.09
H 2.70 -0.93 1.65

18
CP(C)CC(=O)CCl conformer 4, 7.24 kJ/mol
C 2.35 0.08 -0.94
P 1.10 -0.26 0.36
C 0.32 -1.74 -0.39
C -0.12 1.07 -0.13
C -1.10 1.35 0.97
O -1.05 2.36 1.64
C -2.14 0.29 1.32
Cl -3.01 -0.31 -0.11
H 3.09 -0.72 -0.93
H 2.86 1.02 -0.72
H 1.90 0.14 -1.93
H 1.03 -2.56 -0.34
H 0.04 -1.57 -1.43
H -0.57 -2.04 0.17
H -0.63 0.77 -1.05
H 0.44 1.98 -0.30
H -2.86 0.72 2.01
H -1.64 -0.56 1.78

**FC(F)(F)[C@H]1C[C@H]1CCl**

conformer	shape	relative energy (kJ/mol)
1	F1-C2-C5-C6 99°; C6-C7-C8-Cl9 -86°	0.00
2	F1-C2-C5-C6 88°; C6-C7-C8-Cl9 153°	1.68

15
FC(F)(F)[C@H]1C[C@H]1CCl conformer 1, 0.00 kJ/mol
F 1.82 -1.87 1.27
C 0.66 -1.35 0.86
F -0.24 -1.60 1.82
F 0.28 -2.04 -0.22
C 0.80 0.12 0.62
C 0.99 0.64 -0.78
C -0.28 0.93 -0.05
C -1.58 0.33 -0.48
Cl -2.32 1.35 -1.75
H 1.34 0.59 1.42
H 0.94 -0.08 -1.58
H 1.71 1.44 -0.92
H -0.38 1.93 0.36
H -2.29 0.28 0.34
H -1.45 -0.66 -0.91

15
FC(F)(F)[C@H]1C[C@H]1CCl conformer 2, 1.68 kJ/mol
F -0.45 -2.50 1.29
C -0.73 -1.45 0.50
F -2.06 -1.28 0.55
F -0.42 -1.82 -0.76
C 0.00 -0.24 0.95
C 1.38 0.04 0.43
C 0.25 0.97 0.09
C -0.20 1.09 -1.33
Cl -1.92 1.57 -1.42
H -0.19 -0.04 2.00
H 1.74 -0.61 -0.35
H 2.14 0.37 1.14
H 0.22 1.90 0.64
H 0.36 1.86 -1.84
H -0.11 0.15 -1.88